Reaction enthalpies from bond strengths, computed (gas phase, 298.15 K, bond dissociation enthalpies in kJ/mol, ±1.8 kJ/mol):

CSCCO + N → CN + OCCS
Broken: C-S in CSCCO 308.8, N-H in N 448.6
Formed: C-N in CN 352.4, S-H in OCCS 365.2
ΔH = 757.4 - 717.6 = 39.8 kJ/mol